# Conformers of C#CC1CCN(Cc2ccccc2)CC1, calculated (gas phase, atoms numbered as in the SMILES, hydrogens last, machine-learned potential, ±0.1 kcal/mol)

| conformer | shape | ΔE (kcal/mol) |
| --- | --- | --- |
| 1 | C5-N6-C7-C8 -170°; N6-C7-C8-C9 43°; C2 on C3 equatorial; C7 on N6 equatorial | 0.00 |
| 2 | C5-N6-C7-C8 -69°; N6-C7-C8-C9 -90°; C2 on C3 equatorial; C7 on N6 axial | 5.62 |
| 3 | C5-N6-C7-C8 67°; N6-C7-C8-C9 -131° | 5.99 |
| 4 | C5-N6-C7-C8 64°; N6-C7-C8-C9 -121° | 6.26 |
| 5 | C5-N6-C7-C8 -64°; N6-C7-C8-C9 -85° | 7.43 |